## Bonds broken and formed (computed, gas phase, 298.15 K, bond dissociation enthalpies in kcal/mol, machine-learned potential, ±0.5 kcal/mol)

CNC1CCCCC1 + ClCl (chlorine) -> ClC1CCCCC1 (chlorocyclohexane) + CNCl; broken C-N in CNC1CCCCC1 82.9, Cl-Cl in ClCl (chlorine) 57.8; formed C-Cl in ClC1CCCCC1 (chlorocyclohexane) 86.4, N-Cl in CNCl 59.5; ΔH 140.7 - 145.9 = -5.2 kcal/mol

CNC1CCCCC1F + Cl (hydrogen chloride) -> CNC1CCCC(Cl)C1F + [H][H] (hydrogen); broken C-H in CNC1CCCCC1F 100.2, Cl-H in Cl (hydrogen chloride) 103.0; formed C-Cl in CNC1CCCC(Cl)C1F 84.7, H-H in [H][H] (hydrogen) 104.1; ΔH 203.2 - 188.8 = 14.4 kcal/mol